**Isomers, computed (gas phase, 298.15 K)**

C10H16OS (±0.9 kJ/mol)

{"isomer": "CS[C@H]1CCC=C[C@H]1CC(C)=O", "delta_h_relative_to_the_lowest_isomer_listed_kj_per_mol": 0.0}
{"isomer": "CS[C@H]1CCC=C[C@@H]1CC(C)=O", "delta_h_relative_to_the_lowest_isomer_listed_kj_per_mol": 0.4}

C7H10F2O2 (±0.9 kJ/mol)

{"isomer": "C=C[C@H](O)OC/C=C/C(F)F", "delta_h_relative_to_the_lowest_isomer_listed_kj_per_mol": 0.0}
{"isomer": "C=C[C@H](O)OC/C=C\\C(F)F", "delta_h_relative_to_the_lowest_isomer_listed_kj_per_mol": 8.2}

C5H8N4O3 (±2 kJ/mol)

{"isomer": "CC(=O)N[C@H](O)Oc1nc[nH]n1", "delta_h_relative_to_the_lowest_isomer_listed_kj_per_mol": 0.0}
{"isomer": "COC(=O)OCCc1nnn[nH]1", "delta_h_relative_to_the_lowest_isomer_listed_kj_per_mol": 110.0}
{"isomer": "O=C(O)c1[nH]nnc1CCNO", "delta_h_relative_to_the_lowest_isomer_listed_kj_per_mol": 196.4}
{"isomer": "CONc1nnc(O)c(OC)n1", "delta_h_relative_to_the_lowest_isomer_listed_kj_per_mol": 299.7}